Effects of one substituent (computed, gas phase, 298.15 K, machine-learned potential, ±0.6 kcal/mol)

Bond dissociation enthalpy:

substituent,molecule,product,bond dissociation enthalpy (kcal/mol)
carbamoyl,NC(=O)c1cccc(NCc2ccccc2)c1,NC(=O)c1[c]ccc(NCc2ccccc2)c1 + [H],111.8
tert-butyl,CC(C)(C)c1cccc(NCc2ccccc2)c1,CC(C)(C)c1[c]ccc(NCc2ccccc2)c1 + [H],112.3
isopropyl,CC(C)c1cccc(NCc2ccccc2)c1,CC(C)c1[c]ccc(NCc2ccccc2)c1 + [H],113.5
aminomethyl,NCc1cccc(NCc2ccccc2)c1,NCc1[c]ccc(NCc2ccccc2)c1 + [H],113.5
hydroxymethyl,OCc1cccc(NCc2ccccc2)c1,OCc1[c]ccc(NCc2ccccc2)c1 + [H],113.6
H,c1ccc(CNc2ccccc2)cc1,[c]1ccc(NCc2ccccc2)cc1 + [H],113.6
vinyl,C=Cc1cccc(NCc2ccccc2)c1,C=Cc1[c]ccc(NCc2ccccc2)c1 + [H],113.7
methoxy,COc1cccc(NCc2ccccc2)c1,COc1[c]ccc(NCc2ccccc2)c1 + [H],113.9
acetamido,CC(=O)Nc1cccc(NCc2ccccc2)c1,CC(=O)Nc1[c]ccc(NCc2ccccc2)c1 + [H],114.1
mercapto,Sc1cccc(NCc2ccccc2)c1,Sc1[c]ccc(NCc2ccccc2)c1 + [H],114.1
amino,Nc1cccc(NCc2ccccc2)c1,Nc1[c]ccc(NCc2ccccc2)c1 + [H],114.2
hydroxy,Oc1cccc(NCc2ccccc2)c1,Oc1[c]ccc(NCc2ccccc2)c1 + [H],114.3
formyl,O=Cc1cccc(NCc2ccccc2)c1,O=Cc1[c]ccc(NCc2ccccc2)c1 + [H],114.4
methoxycarbonyl,COC(=O)c1cccc(NCc2ccccc2)c1,COC(=O)c1[c]ccc(NCc2ccccc2)c1 + [H],114.5
carboxy,O=C(O)c1cccc(NCc2ccccc2)c1,O=C(O)c1[c]ccc(NCc2ccccc2)c1 + [H],114.8
bromo,Brc1cccc(NCc2ccccc2)c1,Brc1[c]ccc(NCc2ccccc2)c1 + [H],115.1
chloro,Clc1cccc(NCc2ccccc2)c1,Clc1[c]ccc(NCc2ccccc2)c1 + [H],115.5
cyano,N#Cc1cccc(NCc2ccccc2)c1,N#Cc1[c]ccc(NCc2ccccc2)c1 + [H],115.5
acetoxy,CC(=O)Oc1cccc(NCc2ccccc2)c1,CC(=O)Oc1[c]ccc(NCc2ccccc2)c1 + [H],115.6
fluoro,Fc1cccc(NCc2ccccc2)c1,Fc1[c]ccc(NCc2ccccc2)c1 + [H],116.2

substituent,molecule,product,bond dissociation enthalpy (kcal/mol)
tert-butyl,CC(C)(C)c1cccc(C(=O)NCN)c1,CC(C)(C)c1[c]c(C(=O)NCN)ccc1 + [H],109.4
acetamido,CC(=O)Nc1cccc(C(=O)NCN)c1,CC(=O)Nc1[c]c(C(=O)NCN)ccc1 + [H],110.1
isopropyl,CC(C)c1cccc(C(=O)NCN)c1,CC(C)c1[c]c(C(=O)NCN)ccc1 + [H],110.3
phenyl,NCNC(=O)c1cccc(-c2ccccc2)c1,NCNC(=O)c1[c]c(-c2ccccc2)ccc1 + [H],110.7
H,NCNC(=O)c1ccccc1,NCNC(=O)c1[c]cccc1 + [H],110.7
ethyl,CCc1cccc(C(=O)NCN)c1,CCc1[c]c(C(=O)NCN)ccc1 + [H],110.7
methyl,Cc1cccc(C(=O)NCN)c1,Cc1[c]c(C(=O)NCN)ccc1 + [H],110.7
acetoxy,CC(=O)Oc1cccc(C(=O)NCN)c1,CC(=O)Oc1[c]c(C(=O)NCN)ccc1 + [H],110.8
hydroxymethyl,NCNC(=O)c1cccc(CO)c1,NCNC(=O)c1[c]c(CO)ccc1 + [H],111.4
mercapto,NCNC(=O)c1cccc(S)c1,NCNC(=O)c1[c]c(S)ccc1 + [H],111.8
methoxycarbonyl,COC(=O)c1cccc(C(=O)NCN)c1,COC(=O)c1[c]c(C(=O)NCN)ccc1 + [H],111.8
ethynyl,C#Cc1cccc(C(=O)NCN)c1,C#Cc1[c]c(C(=O)NCN)ccc1 + [H],112.0
carbamoyl,NCNC(=O)c1cccc(C(N)=O)c1,NCNC(=O)c1[c]c(C(N)=O)ccc1 + [H],112.0
formyl,NCNC(=O)c1cccc(C=O)c1,NCNC(=O)c1[c]c(C=O)ccc1 + [H],112.0
amino,NCNC(=O)c1cccc(N)c1,NCNC(=O)c1[c]c(N)ccc1 + [H],112.2
cyano,N#Cc1cccc(C(=O)NCN)c1,N#Cc1[c]c(C(=O)NCN)ccc1 + [H],112.5
chloro,NCNC(=O)c1cccc(Cl)c1,NCNC(=O)c1[c]c(Cl)ccc1 + [H],112.5
nitro,NCNC(=O)c1cccc([N+](=O)[O-])c1,NCNC(=O)c1[c]c([N+](=O)[O-])ccc1 + [H],113.4
fluoro,NCNC(=O)c1cccc(F)c1,NCNC(=O)c1[c]c(F)ccc1 + [H],113.4
hydroxy,NCNC(=O)c1cccc(O)c1,NCNC(=O)c1[c]c(O)ccc1 + [H],113.6

Proton affinity:

substituent,molecule,product,proton affinity (kcal/mol)
nitro,O=Cc1ccc2nc([N+](=O)[O-])[nH]c2c1,O=Cc1ccc2[nH+]c([N+](=O)[O-])[nH]c2c1,207.2
cyano,N#Cc1nc2ccc(C=O)cc2[nH]1,N#Cc1[nH]c2cc(C=O)ccc2[nH+]1,208.9
fluoro,O=Cc1ccc2nc(F)[nH]c2c1,O=Cc1ccc2[nH+]c(F)[nH]c2c1,212.0
trifluoromethyl,O=Cc1ccc2nc(C(F)(F)F)[nH]c2c1,O=Cc1ccc2[nH+]c(C(F)(F)F)[nH]c2c1,212.1
carboxy,O=Cc1ccc2nc(C(=O)O)[nH]c2c1,O=Cc1ccc2[nH+]c(C(=O)O)[nH]c2c1,216.4
hydroxy,O=Cc1ccc2nc(O)[nH]c2c1,O=Cc1ccc2[nH+]c(O)[nH]c2c1,216.5
acetyl,CC(=O)c1nc2ccc(C=O)cc2[nH]1,CC(=O)c1[nH]c2cc(C=O)ccc2[nH+]1,216.7
bromo,O=Cc1ccc2nc(Br)[nH]c2c1,O=Cc1ccc2[nH+]c(Br)[nH]c2c1,217.9
mercapto,O=Cc1ccc2nc(S)[nH]c2c1,O=Cc1ccc2[nH+]c(S)[nH]c2c1,220.2
methoxy,COc1nc2ccc(C=O)cc2[nH]1,COc1[nH]c2cc(C=O)ccc2[nH+]1,221.0
H,O=Cc1ccc2nc[nH]c2c1,O=Cc1ccc2[nH+]c[nH]c2c1,221.6
methoxycarbonyl,COC(=O)c1nc2ccc(C=O)cc2[nH]1,COC(=O)c1[nH]c2cc(C=O)ccc2[nH+]1,221.8
ethynyl,C#Cc1nc2ccc(C=O)cc2[nH]1,C#Cc1[nH]c2cc(C=O)ccc2[nH+]1,222.3
acetoxy,CC(=O)Oc1nc2ccc(C=O)cc2[nH]1,CC(=O)Oc1[nH]c2cc(C=O)ccc2[nH+]1,223.7
methylthio,CSc1nc2ccc(C=O)cc2[nH]1,CSc1[nH]c2cc(C=O)ccc2[nH+]1,223.7
amino,Nc1nc2ccc(C=O)cc2[nH]1,Nc1[nH]c2cc(C=O)ccc2[nH+]1,226.3
ethyl,CCc1nc2ccc(C=O)cc2[nH]1,CCc1[nH]c2cc(C=O)ccc2[nH+]1,227.4
isopropyl,CC(C)c1nc2ccc(C=O)cc2[nH]1,CC(C)c1[nH]c2cc(C=O)ccc2[nH+]1,228.4
tert-butyl,CC(C)(C)c1nc2ccc(C=O)cc2[nH]1,CC(C)(C)c1[nH]c2cc(C=O)ccc2[nH+]1,229.5
benzyl,O=Cc1ccc2nc(Cc3ccccc3)[nH]c2c1,O=Cc1ccc2[nH+]c(Cc3ccccc3)[nH]c2c1,229.7